Calculated positions (Å), relaxed molecules. Atoms in the order of the SMILES, hydrogens last

| atom | x (Å) | y (Å) | z (Å) |
| --- | --- | --- | --- |
| S1 | 0.514 | -0.840 | -2.701 |
| C2 | 0.236 | -0.350 | -1.032 |
| C3 | -0.853 | 0.481 | -0.753 |
| C4 | -1.064 | 0.865 | 0.559 |
| C5 | -0.191 | 0.413 | 1.543 |
| C6 | 0.856 | -0.409 | 1.160 |
| N7 | 1.080 | -0.792 | -0.103 |
| H8 | 1.582 | -1.584 | -2.404 |
| H9 | -1.507 | 0.807 | -1.550 |
| H10 | -1.896 | 1.507 | 0.810 |
| H11 | -0.319 | 0.688 | 2.579 |
| H12 | 1.559 | -0.786 | 1.892 |

Bonds of each atom but hydrogen, with their lengths:
S1: C2 1.762, H8 1.335
C2: S1 1.762, C3 1.398, N7 1.331
C3: C2 1.398, C4 1.383, H9 1.081
C4: C3 1.383, C5 1.391, H10 1.080
C5: C4 1.391, C6 1.385, H11 1.079
C6: C5 1.385, N7 1.339, H12 1.083
N7: C2 1.331, C6 1.339

Aromatic bonds: C2:C3, C2:N7, C3:C4, C4:C5, C5:C6, C6:N7

SMILES: Sc1ccccn1

---

| atom | x (Å) | y (Å) | z (Å) |
| --- | --- | --- | --- |
| O1 | 0.902 | -1.366 | -1.857 |
| C2 | 0.867 | -0.847 | -0.781 |
| O3 | 1.944 | -0.271 | -0.207 |
| C4 | 1.574 | 0.363 | 1.023 |
| C5 | 0.296 | -0.333 | 1.468 |
| Br6 | 0.708 | -1.929 | 2.507 |
| C7 | -0.343 | -0.713 | 0.138 |
| C8 | -1.276 | 0.374 | -0.339 |
| C9 | -1.378 | 0.786 | -1.737 |
| O10 | -0.653 | 1.581 | -0.782 |
| H11 | 2.397 | 0.254 | 1.720 |
| H12 | 1.372 | 1.416 | 0.823 |
| H13 | -0.327 | 0.284 | 2.106 |
| H14 | -0.877 | -1.659 | 0.176 |
| H15 | -2.137 | 0.533 | 0.302 |
| H16 | -0.765 | 0.295 | -2.479 |
| H17 | -2.302 | 1.231 | -2.078 |

Bonds of each atom but hydrogen, with their lengths:
O1: C2 1.195
C2: O1 1.195, O3 1.350, C7 1.525
O3: C2 1.350, C4 1.432
C4: O3 1.432, C5 1.522, H11 1.084, H12 1.091
C5: C4 1.522, Br6 1.948, C7 1.524, H13 1.084
Br6: C5 1.948
C7: C2 1.525, C5 1.524, C8 1.510, H14 1.087
C8: C7 1.510, C9 1.461, O10 1.429, H15 1.085
C9: C8 1.461, O10 1.439, H16 1.080, H17 1.081
O10: C8 1.429, C9 1.439

Double bond: O1=C2

C5 [C@H]: H13, Br6, C7 anticlockwise seen from C4

SMILES: O=C1OC[C@H](Br)[C@H]1[C@@H]1CO1

---

| atom | x (Å) | y (Å) | z (Å) |
| --- | --- | --- | --- |
| C1 | 3.078 | -1.938 | -0.164 |
| S2 | 3.004 | -0.688 | 1.130 |
| C3 | 1.296 | -0.935 | 1.653 |
| N4 | 0.362 | -0.563 | 0.614 |
| C5 | -0.386 | 0.438 | 0.862 |
| C6 | -1.340 | 0.927 | -0.110 |
| C7 | -1.664 | 0.557 | -1.381 |
| C8 | -2.685 | 1.455 | -1.807 |
| C9 | -2.904 | 2.300 | -0.767 |
| O10 | -2.096 | 1.995 | 0.277 |
| H11 | 2.313 | -1.749 | -0.912 |
| H12 | 2.956 | -2.934 | 0.257 |
| H13 | 4.061 | -1.862 | -0.623 |
| H14 | 1.156 | -1.990 | 1.890 |
| H15 | 1.177 | -0.344 | 2.568 |
| H16 | -0.350 | 0.983 | 1.810 |
| H17 | -1.218 | -0.256 | -1.925 |
| H18 | -3.188 | 1.475 | -2.758 |
| H19 | -3.570 | 3.129 | -0.619 |

Bonds of each atom but hydrogen, with their lengths:
C1: S2 1.801, H11 1.086, H12 1.088, H13 1.088
S2: C1 1.801, C3 1.803
C3: S2 1.803, N4 1.446, H14 1.090, H15 1.096
N4: C3 1.446, C5 1.274
C5: N4 1.274, C6 1.447, H16 1.094
C6: C5 1.447, C7 1.363, O10 1.365
C7: C6 1.363, C8 1.425, H17 1.075
C8: C7 1.425, C9 1.358, H18 1.076
C9: C8 1.358, O10 1.355, H19 1.074
O10: C6 1.365, C9 1.355

Double bond: N4=C5
Aromatic bonds: C6:C7, C6:O10, C7:C8, C8:C9, C9:O10

N4=C5 E: C3 and C6 on opposite sides

SMILES: CSC/N=C/c1ccco1

---

| atom | x (Å) | y (Å) | z (Å) |
| --- | --- | --- | --- |
| C1 | 2.721 | -0.257 | 3.264 |
| C2 | 1.950 | 0.115 | 2.029 |
| C3 | 1.415 | 1.394 | 1.874 |
| C4 | 0.732 | 1.749 | 0.718 |
| C5 | 0.563 | 0.837 | -0.325 |
| C6 | -0.212 | 1.210 | -1.559 |
| Si7 | -2.048 | 0.937 | -1.309 |
| C8 | -2.373 | -0.889 | -0.949 |
| C9 | -2.049 | -1.725 | -2.137 |
| O10 | -0.938 | -2.040 | -2.492 |
| O11 | -3.147 | -2.072 | -2.839 |
| C12 | 1.086 | -0.447 | -0.167 |
| C13 | 1.770 | -0.798 | 0.991 |
| H14 | 2.325 | 0.250 | 4.142 |
| H15 | 3.771 | 0.023 | 3.167 |
| H16 | 2.681 | -1.330 | 3.442 |
| H17 | 1.535 | 2.121 | 2.667 |
| H18 | 0.325 | 2.749 | 0.623 |
| H19 | -0.048 | 2.259 | -1.815 |
| H20 | 0.112 | 0.609 | -2.411 |
| H21 | -2.524 | 1.715 | -0.149 |
| H22 | -2.814 | 1.330 | -2.511 |
| H23 | -3.411 | -1.025 | -0.653 |
| H24 | -1.712 | -1.174 | -0.130 |
| H25 | -2.829 | -2.566 | -3.605 |
| H26 | 0.948 | -1.174 | -0.958 |
| H27 | 2.170 | -1.799 | 1.090 |

Bonds of each atom but hydrogen, with their lengths:
C1: C2 1.503, H14 1.088, H15 1.091, H16 1.088
C2: C1 1.503, C3 1.395, C13 1.394
C3: C2 1.395, C4 1.389, H17 1.082
C4: C3 1.389, C5 1.396, H18 1.084
C5: C4 1.396, C6 1.504, C12 1.395
C6: C5 1.504, Si7 1.873, H19 1.092, H20 1.092
Si7: C6 1.873, C8 1.889, H21 1.476, H22 1.479
C8: Si7 1.889, C9 1.488, H23 1.088, H24 1.090
C9: C8 1.488, O10 1.208, O11 1.349
O10: C9 1.208
O11: C9 1.349, H25 0.965
C12: C5 1.395, C13 1.390, H26 1.083
C13: C2 1.394, C12 1.390, H27 1.082

Double bond: C9=O10
Aromatic bonds: C2:C3, C2:C13, C3:C4, C4:C5, C5:C12, C12:C13

SMILES: Cc1ccc(C[SiH2]CC(=O)O)cc1

---

| atom | x (Å) | y (Å) | z (Å) |
| --- | --- | --- | --- |
| C1 | -1.462 | -1.862 | -1.372 |
| N2 | -1.828 | -0.781 | -0.473 |
| C3 | -2.672 | -1.259 | 0.614 |
| C4 | -0.763 | -0.003 | 0.019 |
| O5 | 0.405 | -0.648 | 0.594 |
| C6 | 0.540 | 0.127 | -0.621 |
| P7 | 1.539 | 1.665 | -0.603 |
| C8 | 3.133 | 0.889 | -0.120 |
| C9 | 1.053 | 2.352 | 1.027 |
| H10 | -2.372 | -2.378 | -1.673 |
| H11 | -0.994 | -1.465 | -2.269 |
| H12 | -0.787 | -2.589 | -0.905 |
| H13 | -2.957 | -0.421 | 1.248 |
| H14 | -3.576 | -1.698 | 0.198 |
| H15 | -2.168 | -2.010 | 1.234 |
| H16 | -1.117 | 0.817 | 0.633 |
| H17 | 0.734 | -0.488 | -1.493 |
| H18 | 3.013 | 0.248 | 0.753 |
| H19 | 3.858 | 1.672 | 0.101 |
| H20 | 3.520 | 0.299 | -0.950 |
| H21 | 0.106 | 2.884 | 0.951 |
| H22 | 1.814 | 3.072 | 1.327 |
| H23 | 0.982 | 1.570 | 1.784 |

Bonds of each atom but hydrogen, with their lengths:
C1: N2 1.453, H10 1.089, H11 1.087, H12 1.096
N2: C1 1.453, C3 1.457, C4 1.408
C3: N2 1.457, H13 1.089, H14 1.088, H15 1.097
C4: N2 1.408, O5 1.453, C6 1.458, H16 1.084
O5: C4 1.453, C6 1.447
C6: C4 1.458, O5 1.447, P7 1.834, H17 1.085
P7: C6 1.834, C8 1.837, C9 1.834
C8: P7 1.837, H18 1.090, H19 1.090, H20 1.089
C9: P7 1.834, H21 1.089, H22 1.090, H23 1.091

SMILES: CN(C)[C@H]1O[C@@H]1P(C)C

---

| atom | x (Å) | y (Å) | z (Å) |
| --- | --- | --- | --- |
| C1 | 2.872 | 1.333 | 1.563 |
| C2 | 2.487 | 1.745 | 0.357 |
| C3 | 1.278 | 1.259 | -0.396 |
| C4 | 0.478 | 0.191 | 0.349 |
| C5 | -0.727 | -0.365 | -0.419 |
| C6 | -0.303 | -0.924 | -1.745 |
| C7 | -0.837 | -0.575 | -2.915 |
| C8 | -1.517 | -1.411 | 0.400 |
| C9 | -2.194 | -0.778 | 1.611 |
| C10 | -0.681 | -2.613 | 0.830 |
| C11 | 0.397 | 2.428 | -0.787 |
| F12 | 1.130 | 3.389 | -1.416 |
| F13 | -0.150 | 3.008 | 0.316 |
| H14 | 2.321 | 0.595 | 2.128 |
| H15 | 3.765 | 1.735 | 2.018 |
| H16 | 3.080 | 2.494 | -0.154 |
| H17 | 1.622 | 0.844 | -1.350 |
| H18 | 0.146 | 0.605 | 1.300 |
| H19 | 1.162 | -0.629 | 0.576 |
| H20 | -1.433 | 0.449 | -0.615 |
| H21 | 0.493 | -1.663 | -1.731 |
| H22 | -1.630 | 0.162 | -2.973 |
| H23 | -0.505 | -1.017 | -3.844 |
| H24 | -2.303 | -1.775 | -0.268 |
| H25 | -1.465 | -0.460 | 2.357 |
| H26 | -2.860 | -1.495 | 2.092 |
| H27 | -2.786 | 0.093 | 1.325 |
| H28 | -0.181 | -3.089 | -0.013 |
| H29 | -1.320 | -3.360 | 1.300 |
| H30 | 0.077 | -2.329 | 1.560 |
| H31 | -0.415 | 2.152 | -1.456 |

Bonds of each atom but hydrogen, with their lengths:
C1: C2 1.331, H14 1.080, H15 1.080
C2: C1 1.331, C3 1.505, H16 1.083
C3: C2 1.505, C4 1.528, C11 1.515, H17 1.096
C4: C3 1.528, C5 1.533, H18 1.089, H19 1.092
C5: C4 1.533, C6 1.500, C8 1.546, H20 1.095
C6: C5 1.500, C7 1.333, H21 1.086
C7: C6 1.333, H22 1.084, H23 1.081
C8: C5 1.546, C9 1.525, C10 1.526, H24 1.094
C9: C8 1.525, H25 1.090, H26 1.090, H27 1.091
C10: C8 1.526, H28 1.090, H29 1.090, H30 1.090
C11: C3 1.515, F12 1.363, F13 1.361, H31 1.088
F12: C11 1.363
F13: C11 1.361

Double bonds: C1=C2, C6=C7

C3 [C@@H]: H17, C4, C11 clockwise seen from C2
C5 [C@@H]: H20, C6, C8 clockwise seen from C4

SMILES: C=C[C@@H](C[C@@H](C=C)C(C)C)C(F)F

---

| atom | x (Å) | y (Å) | z (Å) |
| --- | --- | --- | --- |
| N1 | 0.156 | 2.258 | 2.635 |
| C2 | -0.066 | 1.352 | 1.949 |
| C3 | -0.353 | 0.226 | 1.119 |
| C4 | 0.126 | 0.120 | -0.130 |
| C5 | -0.195 | -1.047 | -0.935 |
| N6 | 0.145 | -1.351 | -2.133 |
| Br7 | 1.241 | -0.100 | -3.026 |
| H8 | -0.979 | -0.545 | 1.549 |
| H9 | 0.751 | 0.892 | -0.555 |
| H10 | -0.826 | -1.804 | -0.473 |

Bonds of each atom but hydrogen, with their lengths:
N1: C2 1.158
C2: N1 1.158, C3 1.428
C3: C2 1.428, C4 1.342, H8 1.082
C4: C3 1.342, C5 1.454, H9 1.080
C5: C4 1.454, N6 1.282, H10 1.088
N6: C5 1.282, Br7 1.888
Br7: N6 1.888

Double bonds: C3=C4, C5=N6
Triple bond: N1#C2

C3=C4 E: C2 and C5 on opposite sides
C5=N6 Z: C4 and Br7 on the same side

SMILES: N#C/C=C/C=N\Br

---

| atom | x (Å) | y (Å) | z (Å) |
| --- | --- | --- | --- |
| C1 | 1.611 | -0.912 | -1.528 |
| O2 | 0.586 | -1.027 | -0.530 |
| C3 | 0.122 | 0.141 | -0.076 |
| O4 | 0.516 | 1.215 | -0.453 |
| C5 | -0.947 | -0.069 | 0.964 |
| C6 | -1.594 | 1.225 | 1.385 |
| O7 | -2.782 | 1.331 | 1.564 |
| H8 | 1.882 | -1.930 | -1.783 |
| H9 | 2.466 | -0.374 | -1.128 |
| H10 | 1.229 | -0.385 | -2.397 |
| H11 | -1.699 | -0.768 | 0.604 |
| H12 | -0.475 | -0.523 | 1.840 |
| H13 | -0.914 | 2.076 | 1.537 |

Bonds of each atom but hydrogen, with their lengths:
C1: O2 1.435, H8 1.084, H9 1.086, H10 1.086
O2: C1 1.435, C3 1.336
C3: O2 1.336, O4 1.205, C5 1.506
O4: C3 1.205
C5: C3 1.506, C6 1.507, H11 1.088, H12 1.094
C6: C5 1.507, O7 1.206, H13 1.100
O7: C6 1.206

Double bonds: C3=O4, C6=O7

SMILES: COC(=O)CC=O